# Calculated geometry and vibrations (gas phase, Å, at the energy minimum)

## CSC[C@H]1SC[C@@H](S(N)(=O)=O)C[C@H]1C(C)(C)C, C11H23NO2S3

Harmonic vibrations (cm^-1): 27, 47, 58, 70, 93, 103, 117, 149, 167, 197, 202, 209, 216, 229, 244, 253, 256, 273, 296, 303, 326, 330, 367, 379, 385, 417, 441, 464, 469, 501, 531, 568, 607, 644, 695, 736, 751, 774, 805, 830, 866, 891, 900, 917, 929, 943, 952, 961, 976, 982, 999, 1023, 1038, 1046, 1080, 1089, 1124, 1134, 1148, 1172, 1182, 1210, 1227, 1253, 1260, 1270, 1273, 1289, 1311, 1338, 1346, 1357, 1362, 1377, 1397, 1404, 1404, 1407, 1435, 1472, 1478, 1483, 1490, 1491, 1494, 1499, 1508, 1515, 1520, 1525, 1592, 3010, 3026, 3029, 3037, 3039, 3045, 3056, 3060, 3070, 3076, 3099, 3099, 3104, 3107, 3107, 3110, 3118, 3122, 3124, 3130, 3143, 3537, 3649
Zero-point energy: 895.8 kJ/mol
Entropy at 298.15 K (vibrations below 60 cm^-1 counted as 60): 607.1 J/(mol K)
Rotational constants (GHz): 0.420, 0.249, 0.191

40
C11H23NO2S3
C -1.564 3.487 2.629
S -0.269 3.351 1.381
C -0.615 1.651 0.864
C -0.042 1.362 -0.520
S 1.691 1.895 -0.671
C 2.447 0.650 0.390
C 2.130 -0.746 -0.121
S 2.943 -1.983 0.877
N 4.539 -1.619 0.691
O 2.607 -1.742 2.247
O 2.710 -3.256 0.268
C 0.633 -1.058 -0.114
C -0.175 -0.100 -0.997
C -1.629 -0.613 -1.228
C -2.300 -1.149 0.040
C -1.567 -1.759 -2.244
C -2.499 0.488 -1.835
H -2.551 3.371 2.184
H -1.486 4.482 3.062
H -1.425 2.750 3.417
H -1.698 1.537 0.834
H -0.227 0.959 1.613
H -0.546 2.016 -1.233
H 3.519 0.841 0.359
H 2.107 0.771 1.419
H 2.541 -0.878 -1.124
H 5.022 -2.355 0.197
H 4.966 -1.403 1.580
H 0.495 -2.081 -0.459
H 0.277 -1.021 0.917
H 0.291 -0.101 -1.989
H -1.780 -2.023 0.430
H -2.353 -0.407 0.835
H -3.321 -1.454 -0.195
H -0.938 -2.579 -1.899
H -1.175 -1.408 -3.200
H -2.566 -2.161 -2.417
H -2.691 1.301 -1.134
H -2.033 0.911 -2.727
H -3.464 0.073 -2.129

## C=C[C@]1(C=O)C[C@H](C(C)=O)OC[C@H]2OC[C@H](F)[C@H]21, C13H17FO4

Harmonic vibrations (cm^-1): 23, 36, 56, 71, 87, 118, 136, 157, 158, 165, 203, 230, 238, 255, 290, 321, 333, 364, 370, 409, 451, 473, 481, 532, 541, 576, 617, 641, 681, 685, 716, 799, 830, 890, 900, 904, 938, 952, 959, 984, 1001, 1018, 1022, 1040, 1062, 1070, 1088, 1105, 1108, 1120, 1151, 1158, 1187, 1195, 1207, 1230, 1252, 1258, 1284, 1293, 1319, 1325, 1341, 1347, 1358, 1376, 1383, 1392, 1402, 1407, 1418, 1434, 1440, 1457, 1467, 1470, 1478, 1512, 1517, 1678, 1772, 1777, 2932, 2992, 3002, 3034, 3042, 3048, 3054, 3081, 3101, 3106, 3118, 3126, 3128, 3139, 3149, 3168, 3240
Zero-point energy: 753.3 kJ/mol
Entropy at 298.15 K (vibrations below 60 cm^-1 counted as 60): 558.2 J/(mol K)
Rotational constants (GHz): 0.641, 0.323, 0.272

35
C13H17FO4
C 3.527 0.079 -0.603
C 2.500 -0.308 0.152
C 1.032 -0.085 -0.171
C 0.927 0.037 -1.678
O 0.672 1.060 -2.267
C 0.622 1.201 0.568
C -0.798 1.706 0.384
C -1.048 2.938 1.254
C -2.483 3.286 1.536
O -0.124 3.607 1.657
O -1.808 0.762 0.699
C -2.012 -0.192 -0.323
C -1.211 -1.456 -0.083
O -1.158 -2.159 -1.318
C -0.216 -3.201 -1.130
C 0.825 -2.663 -0.145
F 0.942 -3.544 0.927
C 0.256 -1.322 0.346
H 4.543 -0.084 -0.276
H 3.389 0.580 -1.552
H 2.690 -0.794 1.104
H 1.149 -0.889 -2.239
H 0.802 1.042 1.635
H 1.291 2.002 0.258
H -0.931 2.037 -0.654
H -2.526 4.269 1.994
H -3.067 3.263 0.617
H -2.913 2.540 2.201
H -3.074 -0.435 -0.334
H -1.749 0.222 -1.299
H -1.716 -2.076 0.668
H 0.195 -3.462 -2.102
H -0.686 -4.082 -0.683
H 1.819 -2.572 -0.577
H 0.339 -1.308 1.433

## N#Cc1ccc(/N=C/C=C/Cl)cc1, C10H7ClN2

Harmonic vibrations (cm^-1): 37, 50, 96, 106, 140, 183, 195, 260, 300, 348, 410, 415, 474, 488, 539, 554, 580, 657, 724, 750, 821, 839, 845, 867, 892, 967, 971, 988, 998, 1035, 1125, 1177, 1189, 1220, 1224, 1255, 1307, 1314, 1331, 1385, 1441, 1538, 1606, 1639, 1650, 1681, 2280, 3037, 3193, 3203, 3204, 3208, 3211, 3217
Zero-point energy: 377.8 kJ/mol
Entropy at 298.15 K (vibrations below 60 cm^-1 counted as 60): 454.2 J/(mol K)
Rotational constants (GHz): 3.805, 0.195, 0.188

20
C10H7ClN2
N 1.670 -0.334 5.268
C 1.446 -0.250 4.135
C 1.163 -0.149 2.734
C 0.134 0.682 2.289
C -0.142 0.775 0.934
C 0.610 0.042 0.011
N 0.382 0.122 -1.373
C -0.828 0.065 -1.783
C -1.142 0.192 -3.193
C -2.409 0.120 -3.609
Cl -2.861 0.268 -5.255
C 1.660 -0.762 0.459
C 1.927 -0.871 1.812
H -0.439 1.253 3.005
H -0.921 1.438 0.584
H -1.663 -0.094 -1.094
H -0.325 0.347 -3.883
H -3.241 -0.038 -2.938
H 2.251 -1.300 -0.268
H 2.729 -1.503 2.164

## N#Cc1ccc(/N=C\C=C/Cl)cc1, C10H7ClN2

Harmonic vibrations (cm^-1): 18, 41, 60, 122, 142, 153, 221, 260, 373, 390, 409, 434, 524, 541, 568, 581, 656, 680, 688, 757, 765, 774, 830, 846, 870, 958, 970, 977, 986, 1036, 1111, 1124, 1187, 1217, 1227, 1231, 1303, 1331, 1358, 1424, 1440, 1536, 1604, 1627, 1654, 1680, 2279, 3156, 3191, 3194, 3200, 3211, 3214, 3225
Zero-point energy: 379.0 kJ/mol
Entropy at 298.15 K (vibrations below 60 cm^-1 counted as 60): 453.5 J/(mol K)
Rotational constants (GHz): 2.246, 0.255, 0.244

20
C10H7ClN2
N -1.902 3.447 3.306
C -1.320 2.804 2.538
C -0.604 2.010 1.584
C 0.053 0.849 1.994
C 0.740 0.079 1.067
C 0.780 0.465 -0.274
N 1.531 -0.263 -1.213
C 1.140 -1.420 -1.594
C -0.100 -2.086 -1.210
C -0.449 -3.314 -1.604
Cl 0.524 -4.325 -2.599
C 0.142 1.639 -0.677
C -0.557 2.402 0.244
H 0.022 0.554 3.032
H 1.258 -0.818 1.377
H 1.784 -1.944 -2.293
H -0.798 -1.552 -0.579
H -1.384 -3.772 -1.321
H 0.201 1.942 -1.712
H -1.062 3.305 -0.066

## N#Cc1ccc(/N=C\C=C\Cl)cc1, C10H7ClN2

Harmonic vibrations (cm^-1): 15, 38, 99, 118, 139, 164, 190, 272, 311, 381, 407, 415, 466, 533, 547, 570, 633, 660, 693, 756, 825, 829, 845, 865, 884, 958, 971, 981, 985, 1036, 1124, 1145, 1187, 1218, 1227, 1244, 1303, 1318, 1331, 1418, 1440, 1537, 1605, 1634, 1654, 1684, 2280, 3120, 3195, 3200, 3201, 3204, 3211, 3215
Zero-point energy: 378.5 kJ/mol
Entropy at 298.15 K (vibrations below 60 cm^-1 counted as 60): 453.8 J/(mol K)
Rotational constants (GHz): 1.265, 0.300, 0.263

20
C10H7ClN2
N -0.992 -3.716 -3.368
C -0.741 -2.751 -2.780
C -0.431 -1.558 -2.048
C -1.441 -0.867 -1.378
C -1.137 0.281 -0.663
C 0.177 0.748 -0.612
N 0.491 1.945 0.057
C 0.504 1.973 1.335
C 0.280 0.852 2.241
C 0.325 1.055 3.561
Cl 0.091 -0.197 4.705
C 1.182 0.070 -1.304
C 0.883 -1.084 -2.008
H -2.456 -1.233 -1.418
H -1.915 0.826 -0.145
H 0.725 2.932 1.796
H 0.091 -0.133 1.838
H 0.513 2.024 4.001
H 2.191 0.454 -1.278
H 1.660 -1.621 -2.532